Distorted molecules, calculated positions (Å) and forces (kcal/mol/Å, ±0.2). Atoms in the order of the SMILES, hydrogens last

## N#C[C@@](N)(CC1CCC1)C(F)(F)F

Energy above the relaxed shape: 33.1 kcal/mol

atom x y z Fx Fy Fz
N1 1.280 -2.735 1.385 -9.0 -201.9 172.6
C2 1.302 -1.935 0.662 20.8 250.9 -184.7
C3 1.412 -0.625 -0.208 -19.9 -85.7 13.2
N4 0.937 -1.085 -1.514 5.4 -5.5 5.2
C5 0.557 0.469 0.388 -15.9 8.9 35.3
C6 -0.928 0.118 0.578 5.0 72.4 -56.5
C7 -1.883 1.212 1.232 31.2 -12.5 -84.8
C8 -2.956 0.742 0.149 21.1 15.1 38.8
C9 -1.812 0.177 -0.743 -49.9 -70.4 102.8
C10 2.847 -0.199 -0.216 50.6 -21.9 -38.6
F11 3.303 0.061 0.980 4.0 12.5 12.3
F12 3.026 0.850 -1.042 -8.1 2.9 15.3
F13 3.698 -1.156 -0.749 -26.6 11.0 14.1
H14 1.551 -1.742 -2.010 -1.9 4.7 20.6
H15 0.925 -0.291 -2.091 -8.1 29.1 -25.2
H16 0.664 1.351 -0.229 -2.4 5.3 -7.2
H17 0.942 0.773 1.393 1.4 -10.3 -17.4
H18 -1.046 -0.785 1.050 -6.2 -50.8 24.4
H19 -1.989 1.211 2.258 -18.0 -10.1 48.1
H20 -1.490 2.201 0.975 -2.3 -0.7 -4.3
H21 -3.595 1.544 -0.181 -6.0 0.3 -10.0
H22 -3.528 -0.035 0.631 -8.4 -7.6 -5.8
H23 -2.069 -0.783 -1.180 5.7 -1.0 -3.5
H24 -1.573 0.829 -1.450 37.3 65.1 -64.9

Bond to hydrogen, length, relaxed length, force on H away from its neighbour:
N4–H14 1.027 1.010 -14.1
N4–H15 0.982 1.012 38.5
C5–H16 1.082 1.092 8.2
C5–H17 1.118 1.091 -18.0
C6–H18 1.026 1.092 56.7
C7–H19 1.031 1.087 49.7
C7–H20 1.095 1.091 -0.4
C8–H21 1.077 1.087 6.8
C8–H22 1.079 1.089 7.3
C9–H23 1.086 1.086 0.9
C9–H24 0.991 1.092 98.1

## O=C1NC(=O)[C@H](C(F)(F)F)[C@@H]1Oc1ccccc1

Energy above the relaxed shape: 10.5 kcal/mol

atom x y z Fx Fy Fz
O1 0.911 -1.602 -2.316 -37.6 7.3 15.7
C2 -0.204 -1.300 -1.909 32.8 2.9 -6.9
N3 -1.321 -1.111 -2.684 -3.0 -1.0 3.8
C4 -2.483 -0.841 -1.973 -26.9 2.0 -2.1
O5 -3.576 -0.599 -2.447 32.4 -6.5 12.5
C6 -2.103 -1.014 -0.466 -45.1 10.2 -30.1
C7 -2.870 -0.042 0.422 -14.0 16.3 -11.0
F8 -2.869 1.230 -0.012 7.8 -12.0 -1.2
F9 -4.167 -0.372 0.526 9.6 -8.6 -2.7
F10 -2.353 -0.060 1.630 6.6 -0.4 19.1
C11 -0.625 -0.933 -0.470 42.0 21.3 13.7
O12 -0.212 0.450 -0.186 -35.5 -39.9 -27.1
C13 0.965 0.632 0.422 50.5 22.1 38.3
C14 2.079 -0.242 0.388 -48.2 8.6 -20.8
C15 3.218 0.086 1.065 53.6 4.9 31.8
C16 3.331 1.272 1.839 -38.5 -33.4 -36.7
C17 2.211 2.108 1.851 33.4 16.1 16.4
C18 1.065 1.843 1.172 1.8 -64.3 -33.4
H19 -1.280 -1.177 -3.683 -3.1 0.5 -6.0
H20 -2.479 -2.012 -0.212 7.1 2.4 2.6
H21 -0.154 -1.587 0.252 3.3 -2.9 3.3
H22 1.998 -1.112 -0.243 6.6 -4.5 1.1
H23 4.099 -0.612 1.037 -23.9 17.4 -1.5
H24 4.217 1.486 2.369 16.3 6.7 10.5
H25 2.287 3.031 2.392 -2.2 6.3 6.3
H26 0.203 2.424 1.181 -26.2 28.3 4.4

Bond to hydrogen, length, relaxed length, force on H away from its neighbour:
N3–H19 1.002 1.008 5.8
C6–H20 1.096 1.091 -4.0
C11–H21 1.082 1.088 5.4
C14–H22 1.078 1.079 2.5
C15–H23 1.124 1.082 -29.5
C16–H24 1.054 1.081 20.3
C17–H25 1.073 1.080 8.4
C18–H26 1.040 1.079 37.6

## CN(C)C=C=CC#N

Energy above the relaxed shape: 74.0 kcal/mol

atom x y z Fx Fy Fz
C1 -1.151 -0.489 -0.929 5.9 -71.2 -9.6
N2 -0.151 0.568 -1.085 -54.7 -102.0 -224.5
C3 0.812 0.248 -2.221 36.0 -96.6 136.8
C4 0.483 0.851 -0.077 101.2 72.4 313.7
C5 0.075 0.607 1.252 76.9 18.6 -229.6
C6 -0.293 0.383 2.391 -65.5 -37.2 183.3
C7 0.110 -0.649 3.384 -24.8 84.6 -101.8
N8 0.485 -1.489 4.026 31.6 -77.1 68.1
H9 -0.785 -1.593 -0.487 -3.0 69.4 -18.3
H10 -1.610 -0.821 -1.901 9.5 23.2 19.8
H11 -1.881 -0.142 -0.234 -15.8 4.3 7.0
H12 1.510 0.965 -2.329 47.4 60.3 -6.3
H13 1.517 -0.847 -1.998 -47.9 69.5 -3.9
H14 0.349 0.021 -3.040 -68.7 -20.7 -108.6
H15 1.431 1.458 0.034 -26.9 -11.5 -30.5
H16 -1.126 0.926 2.817 -1.3 13.9 4.3

Bond to hydrogen, length, relaxed length, force on H away from its neighbour:
C1–H9 1.244 1.096 -69.0
C1–H10 1.125 1.088 -27.8
C1–H11 1.066 1.088 16.8
C3–H12 1.006 1.087 76.5
C3–H13 1.321 1.096 -83.8
C3–H14 0.968 1.089 129.6
C4–H15 1.131 1.083 -31.7
C6–H16 1.082 1.084 9.7